Isomers of C8H11F3O2, computed (gas phase, 298.15 K, ±0.2 kcal/mol):

isomer,ΔH relative to the lowest isomer listed (kcal/mol)
C=C[C@@H](C)OC/C=C\OC(F)(F)F,0.0
C=C[C@@H](C)OC/C=C/OC(F)(F)F,0.0